**Calculated conformers (gas phase, atoms numbered as in the SMILES, hydrogens last, ±0.4 kJ/mol)**

COc1cc(-c2ccc(F)cc2)on1:

{"conformer": "1", "shape": "C1-O2-C3-C4 -180°; C4-C5-C6-C7 -180°", "energy_above_the_lowest_kj_per_mol": 0.00}
{"conformer": "2", "shape": "C1-O2-C3-C4 -1°; C4-C5-C6-C7 -1°", "energy_above_the_lowest_kj_per_mol": 16.35}

COc1cc(-c2ccc([N+](=O)[O-])cc2)on1:

{"conformer": "1", "shape": "C1-O2-C3-C4 180°; C4-C5-C6-C7 0°; C8-C9-N10-O11 180°", "energy_above_the_lowest_kj_per_mol": 0.00}
{"conformer": "2", "shape": "C1-O2-C3-C4 0°; C4-C5-C6-C7 0°; C8-C9-N10-O11 -180°", "energy_above_the_lowest_kj_per_mol": 16.61}

COc1cc(B(O)O)no1:

{"conformer": "1", "shape": "C1-O2-C3-C4 -1°; C4-C5-B6-O7 179°; C5-B6-O7-H15 0°; C5-B6-O8-H16 180°", "energy_above_the_lowest_kj_per_mol": 0.00}
{"conformer": "2", "shape": "C1-O2-C3-C4 178°; C4-C5-B6-O7 0°; C5-B6-O7-H15 180°; C5-B6-O8-H16 0°", "energy_above_the_lowest_kj_per_mol": 2.71}

COc1cc(CC#N)no1:

{"conformer": "1", "shape": "C1-O2-C3-C4 0°; C4-C5-C6-C7 -49°", "energy_above_the_lowest_kj_per_mol": 0.00}
{"conformer": "2", "shape": "C1-O2-C3-C4 176°; C4-C5-C6-C7 -47°", "energy_above_the_lowest_kj_per_mol": 1.77}

COc1cc(CO)on1:

{"conformer": "1", "shape": "C1-O2-C3-C4 180°; C4-C5-C6-O7 64°; C5-C6-O7-H16 59°", "energy_above_the_lowest_kj_per_mol": 0.00}
{"conformer": "2", "shape": "C1-O2-C3-C4 -180°; C4-C5-C6-O7 0°; C5-C6-O7-H16 178°", "energy_above_the_lowest_kj_per_mol": 0.11}
{"conformer": "3", "shape": "C1-O2-C3-C4 0°; C4-C5-C6-O7 -1°; C5-C6-O7-H16 179°", "energy_above_the_lowest_kj_per_mol": 15.53}
{"conformer": "4", "shape": "C1-O2-C3-C4 1°; C4-C5-C6-O7 -57°; C5-C6-O7-H16 -60°", "energy_above_the_lowest_kj_per_mol": 15.65}

COc1cc(Cc2ccccc2)no1:

{"conformer": "1", "shape": "C1-O2-C3-C4 1°; C4-C5-C6-C7 -55°; C5-C6-C7-C8 114°", "energy_above_the_lowest_kj_per_mol": 0.00}
{"conformer": "2", "shape": "C1-O2-C3-C4 -1°; C4-C5-C6-C7 -61°; C5-C6-C7-C8 107°", "energy_above_the_lowest_kj_per_mol": 0.20}
{"conformer": "3", "shape": "C1-O2-C3-C4 -180°; C4-C5-C6-C7 -61°; C5-C6-C7-C8 117°", "energy_above_the_lowest_kj_per_mol": 1.65}
{"conformer": "4", "shape": "C1-O2-C3-C4 -179°; C4-C5-C6-C7 56°; C5-C6-C7-C8 -99°", "energy_above_the_lowest_kj_per_mol": 2.22}